Proton affinities of O=C(COC(F)(F)F)Cc1cccs1 (computed, isolated molecules, 298.15 K, from a machine-learned potential, ±0.6 kcal/mol):

| ion formed | atom | proton affinity (kcal/mol) |
| --- | --- | --- |
| [OH+]=C(COC(F)(F)F)Cc1cccs1 | O | 194.0 |